Tautomeric equilibria (calculated, isolated molecules, 298.15 K, ±2 kJ/mol)

tautomer A,tautomer B,ΔH (A to B) (kJ/mol),ΔG (A to B) (kJ/mol)
CC(C)(C)CN=C1C=CCC(O)=C1,CC(C)(C)CNc1cccc(O)c1,-79,-78
CC(C)(C)CNC1=CC=CC(=O)C1,CC(C)(C)CNc1cccc(O)c1,-55,-52
CC(C)(C)CN=C1C=CCC(=O)C1,CC(C)(C)CNc1cccc(O)c1,-68,-65
CC(C)(C)CN=C1C=CC=C(O)C1,CC(C)(C)CNc1cccc(O)c1,-87,-86